**Deprotonation enthalpies of O=C(O)c1ccc(C(F)(F)F)nc1 (computed, isolated molecules, 298.15 K, ±2 kJ/mol)**

ion formed: atom, deprotonation enthalpy (kJ/mol)
O=C([O-])c1ccc(C(F)(F)F)nc1: O, 1373